Computed conformers (isolated molecules, atoms numbered as in the SMILES, hydrogens last, ±0.1 kcal/mol)

CP(C)[C@@]1(F)CCC[C@H](Br)N1

conformer: shape | relative energy (kcal/mol)
- 1: C1-P2-C4-F5 -45°; P2 on C4 equatorial; F5 on C4 axial; Br10 on C9 axial | 0.00
- 2: C1-P2-C4-F5 -163°; P2 on C4 equatorial; F5 on C4 axial; Br10 on C9 axial | 0.04
- 3: C1-P2-C4-F5 -58° | 5.33
- 4: C1-P2-C4-F5 173° | 6.14
- 5: C1-P2-C4-F5 48°; P2 on C4 axial; F5 on C4 equatorial; Br10 on C9 equatorial | 6.69

CN(C)CCCCBr

- 1: C1-N2-C4-C5 66°; N2-C4-C5-C6 49°; C4-C5-C6-C7 53°; C5-C6-C7-Br8 60° | 0.00
- 2: C1-N2-C4-C5 70°; N2-C4-C5-C6 63°; C4-C5-C6-C7 -78°; C5-C6-C7-Br8 -66° | 0.61
- 3: C1-N2-C4-C5 173°; N2-C4-C5-C6 -55°; C4-C5-C6-C7 -179°; C5-C6-C7-Br8 -67° | 0.63
- 4: C1-N2-C4-C5 -171°; N2-C4-C5-C6 56°; C4-C5-C6-C7 178°; C5-C6-C7-Br8 -66° | 0.74
- 5: C1-N2-C4-C5 -66°; N2-C4-C5-C6 -49°; C4-C5-C6-C7 -56°; C5-C6-C7-Br8 -175° | 1.05

CO/C=C/CBr

- 1: C1-O2-C3-C4 1°; C3-C4-C5-Br6 111° | 0.00
- 2: C1-O2-C3-C4 171°; C3-C4-C5-Br6 109° | 2.30
- 3: C1-O2-C3-C4 0°; C3-C4-C5-Br6 0° | 2.46
- 4: C1-O2-C3-C4 172°; C3-C4-C5-Br6 2° | 4.08

CO/C=C\CBr

- 1: C1-O2-C3-C4 -168°; C3-C4-C5-Br6 112° | 0.00
- 2: C1-O2-C3-C4 -3°; C3-C4-C5-Br6 94° | 2.66

CO[C@@H](C#N)COc1ccccc1

- 1: C1-O2-C3-C4 65°; O2-C3-C6-O7 175°; C3-C6-O7-C8 -180°; C6-O7-C8-C9 180° | 0.00
- 2: C1-O2-C3-C4 69°; O2-C3-C6-O7 73°; C3-C6-O7-C8 -178°; C6-O7-C8-C9 0° | 0.11
- 3: C1-O2-C3-C4 71°; O2-C3-C6-O7 73°; C3-C6-O7-C8 76°; C6-O7-C8-C9 7° | 0.66
- 4: C1-O2-C3-C4 62°; O2-C3-C6-O7 -68°; C3-C6-O7-C8 179°; C6-O7-C8-C9 180° | 1.08
- 5: C1-O2-C3-C4 -67°; O2-C3-C6-O7 57°; C3-C6-O7-C8 -178°; C6-O7-C8-C9 -2° | 1.36

CNC[C@@H](C)O[C@@H]1CC[C@@H](S(C)(=O)=O)OC[C@H]1S

- 1: C1-N2-C3-C4 178°; N2-C3-C4-C5 177°; C3-C4-O6-C7 146°; C4-O6-C7-C8 -84°; C9-C10-S11-C12 -179° | 0.00
- 2: C1-N2-C3-C4 172°; N2-C3-C4-C5 64°; C3-C4-O6-C7 84°; C4-O6-C7-C8 -145°; C9-C10-S11-C12 -176° | 2.16
- 3: C1-N2-C3-C4 -176°; N2-C3-C4-C5 64°; C3-C4-O6-C7 159°; C4-O6-C7-C8 -71°; C9-C10-S11-C12 179° | 4.35
- 4: C1-N2-C3-C4 -67°; N2-C3-C4-C5 -179°; C3-C4-O6-C7 123°; C4-O6-C7-C8 -156°; C9-C10-S11-C12 75° | 5.24
- 5: C1-N2-C3-C4 -168°; N2-C3-C4-C5 -49°; C3-C4-O6-C7 -65°; C4-O6-C7-C8 -98°; C9-C10-S11-C12 -179° | 5.64